**Calculated electron affinities of radicals (isolated molecules, 298.15 K, ±2 kJ/mol)**

radical: anion; electron affinity (kJ/mol)
OCc1cccc([N]CCc2ccccc2)c1: OCc1cccc([N-]CCc2ccccc2)c1; 176.9
OC[N]c1cccc(C2CC2)c1: OC[N-]c1cccc(C2CC2)c1; 184.7
OC[N]c1cccc(Cc2ccccc2)c1: OC[N-]c1cccc(Cc2ccccc2)c1; 192.3
OC[N]c1cccc(CO)c1: OC[N-]c1cccc(CO)c1; 203.1
OC[N]c1cccc(S)c1: OC[N-]c1cccc(S)c1; 205.0
OC[N]c1cccc(Cl)c1: OC[N-]c1cccc(Cl)c1; 213.5
[O]Cc1cccc(NCCc2ccccc2)c1: [O-]Cc1cccc(NCCc2ccccc2)c1; 215.2
[O]Cc1cccc(NCO)c1: [O-]Cc1cccc(NCO)c1; 221.7
OC[N]c1cccc(C(F)(F)F)c1: OC[N-]c1cccc(C(F)(F)F)c1; 225.3
[O]Cc1cccc(NCBr)c1: [O-]Cc1cccc(NCBr)c1; 225.9
[O]CNc1cccc(C2CC2)c1: [O-]CNc1cccc(C2CC2)c1; 234.9
[O]CNc1cccc(Cc2ccccc2)c1: [O-]CNc1cccc(Cc2ccccc2)c1; 239.9
OCNc1cccc([S])c1: OCNc1cccc([S-])c1; 240.9
[O]CNc1cccc(CO)c1: [O-]CNc1cccc(CO)c1; 246.2
[O]CNc1cccc(S)c1: [O-]CNc1cccc(S)c1; 249.6
[O]CNc1cccc(Cl)c1: [O-]CNc1cccc(Cl)c1; 254.4
[O]CNc1cccc(C(F)(F)F)c1: [O-]CNc1cccc(C(F)(F)F)c1; 262.5